Acidities (calculated, gas phase, 298.15 K, ±1.8 kJ/mol):

CNc1ccco1

| ion formed | atom | deprotonation enthalpy (kJ/mol) |
| --- | --- | --- |
| C[N-]c1ccco1 | N | 1518.9 |

CSN(N)C(=O)O

| ion formed | atom | deprotonation enthalpy (kJ/mol) |
| --- | --- | --- |
| CSN(N)C(=O)[O-] | O | 1402.4 |

CS(=O)(=O)C=C[N+](=O)[O-]

| ion formed | atom | deprotonation enthalpy (kJ/mol) |
| --- | --- | --- |
| [CH2-]S(=O)(=O)C=C[N+](=O)[O-] | C | 1443.3 |

CC(CS)CC#N

| ion formed | atom | deprotonation enthalpy (kJ/mol) |
| --- | --- | --- |
| CC(C[S-])CC#N | S | 1433.9 |
| CC([CH-]C#N)CS | C | 1542.3 |

CCOc1cc[nH]c1

| ion formed | atom | deprotonation enthalpy (kJ/mol) |
| --- | --- | --- |
| CCOc1cc[n-]c1 | N | 1499.0 |

CC(=O)N=CB(O)O

| ion formed | atom | deprotonation enthalpy (kJ/mol) |
| --- | --- | --- |
| CC(=O)N=CB([O-])O | O | 1446.4 |
| [CH2-]C(=O)N=CB(O)O | C | 1456.7 |

OCc1nn[nH]n1

| ion formed | atom | deprotonation enthalpy (kJ/mol) |
| --- | --- | --- |
| OCc1nn[n-]n1 | N | 1363.4 |
| [O-]Cc1nn[nH]n1 | O | 1544.3 |

O=C(Cl)CF

| ion formed | atom | deprotonation enthalpy (kJ/mol) |
| --- | --- | --- |
| O=C(Cl)[CH-]F | C | 1455.6 |

O=C(O)CC1=NNCC1

| ion formed | atom | deprotonation enthalpy (kJ/mol) |
| --- | --- | --- |
| O=C([O-])CC1=NNCC1 | O | 1418.7 |
| O=C(O)[CH-]C1=NNCC1 | C | 1452.2 |
| O=C(O)CC1=N[N-]CC1 | N | 1491.6 |